## Enthalpies of isomers, calculated (isolated molecules, 298.15 K)

### C9H18N2 (±0.9 kJ/mol)

isomer,enthalpy above the lowest of these (kJ/mol)
C1CNCC[C@H]2CNC[C@H]2C1,0
C1CNCC[C@H]2CNC[C@@H]2C1,1

### C14H12O (±1 kJ/mol)

isomer,enthalpy above the lowest of these (kJ/mol)
C#CCC(=O)/C(=C/C=C)c1ccccc1,0
C#CCC(=O)/C(=C\C=C)c1ccccc1,5

### C11H8OS (±2 kJ/mol)

isomer,enthalpy above the lowest of these (kJ/mol)
O=Cc1ccc2cccc(S)c2c1,0
O=Cc1ccc(-c2ccccc2)s1,33

### C7H19N4P (±0.9 kJ/mol)

isomer,enthalpy above the lowest of these (kJ/mol)
CP(C)NC[C@H]1CCN[C@@H]1NN,0
CP(C)NC[C@H]1CCN[C@H]1NN,0

### C6H6N4O3 (±1 kJ/mol)

isomer,enthalpy above the lowest of these (kJ/mol)
CO[C@]1(C#N)c2n[nH]nc2O[C@@H]1O,0
CO[C@]1(C#N)c2n[nH]nc2O[C@H]1O,6

### C4H6FNO (±0.7 kJ/mol)

isomer,enthalpy above the lowest of these (kJ/mol)
NC(=O)C/C=C\F,0
NC(=O)C/C=C/F,7

### C4H5F2N5O2 (±1 kJ/mol)

isomer,enthalpy above the lowest of these (kJ/mol)
C/C(=N\O)N(c1nnon1)C(F)F,0
C/C(=N/O)N(c1nnon1)C(F)F,1

### C13H19N3 (±1.1 kJ/mol)

isomer,enthalpy above the lowest of these (kJ/mol)
c1ccc(N[C@]23CCCN[C@H]2CCN3)cc1,0
c1ccc(N[C@]23CCCN[C@@H]2CCN3)cc1,4